## Geometry, computed (gas phase, Å, at the energy minimum)

50
C17H26ClN5S
H -0.453 -1.613 0.692
H -1.931 1.726 0.309
H 2.554 2.918 -0.243
C -4.733 -3.744 -2.945
C -1.495 -2.002 -1.070
H -0.031 1.042 2.191
H -3.693 -4.777 -4.352
H -2.735 0.282 -0.322
H 0.973 -2.897 -0.883
H 1.544 0.626 -0.372
C -0.374 -1.309 -0.353
N -3.585 -2.968 -0.955
S -0.108 -1.914 -3.507
N -4.437 -4.961 -3.690
H 0.262 2.567 -1.066
C 2.991 3.723 2.505
C 0.958 -1.806 -0.923
H 1.243 -0.266 -2.416
C 0.859 0.729 1.640
C 3.194 2.879 3.794
C -3.538 -3.124 -2.273
C 2.290 1.634 3.641
H -5.152 -3.014 -3.638
C -1.463 -2.254 -2.462
C 1.848 3.022 1.779
C -0.566 0.225 -0.423
H -4.096 -5.675 -3.059
H -0.630 0.502 -1.485
N 0.470 2.418 -0.086
C 1.180 -1.351 -2.355
H 1.791 -1.452 -0.315
H 2.930 3.441 4.687
H 2.106 -1.764 -2.750
H 3.892 3.710 1.893
N -2.534 -2.395 -0.354
H -1.958 0.225 1.246
H 0.905 3.305 2.263
C 1.642 3.212 0.294
H 2.734 0.725 4.040
H 1.029 -0.331 1.835
H 1.330 1.791 4.138
C 2.023 1.554 2.148
H 4.235 2.581 3.893
H -5.480 -3.955 -2.185
N -2.498 -2.811 -3.063
Cl 3.551 0.905 1.380
C -1.876 0.642 0.242
H 1.436 4.257 0.066
C 0.644 0.980 0.145
H 2.753 4.762 2.724
SMILES: C[C@@H]([C@@H]1C[C@]2(Cl)CCC[C@H]2CN1)[C@@H]1CCSc2nc(CN)nnc21

22
C6H12O3Si
H -1.473 -2.591 0.665
H 0.923 0.859 3.578
H 2.708 0.496 2.015
O -1.365 -0.692 -3.146
H -1.374 -1.607 -3.453
Si 1.403 1.163 2.214
C 0.666 0.909 -0.467
H 1.560 0.327 -0.705
C -0.443 -0.627 -2.170
H -0.054 -1.225 2.220
C -0.341 0.761 -1.605
H 0.737 -1.559 0.699
C -0.058 -0.965 1.154
H 0.973 1.957 -0.450
H -1.342 1.062 -1.297
H -0.774 1.051 1.127
O 0.209 -1.584 -1.834
H 1.592 2.621 2.073
C -1.370 -1.492 0.638
C 0.173 0.533 0.942
H -0.066 1.407 -2.441
O -2.281 -0.804 0.244
SMILES: O=CC[C@@H]([SiH3])CCC(=O)O

22
C8H12OSi
C 0.142 0.608 0.941
C 0.650 -1.092 -2.480
H -3.145 1.139 1.816
C 0.129 -0.603 -1.217
C 0.804 0.118 -0.294
H 2.624 2.184 -0.550
H 1.686 -0.895 -2.717
O 0.758 1.412 1.632
H -2.101 -0.699 3.192
C -1.474 0.105 2.840
H 3.308 0.320 0.837
H 0.274 -2.131 -4.283
H -0.914 -0.848 -1.039
C -2.089 1.186 2.028
H -1.158 -1.974 -3.124
C -0.118 -1.770 -3.344
H 3.252 0.106 -1.540
Si 2.581 0.723 -0.377
H -1.658 2.171 2.117
H -0.637 0.375 3.465
C -1.210 0.154 1.349
H -1.704 -0.589 0.747
SMILES: C=C/C=C(\[SiH3])C(=O)C1CC1

22
C7H11NO2S
C 2.165 -0.189 -0.676
C 0.134 -1.010 0.495
H -2.104 2.314 0.728
O -1.052 0.828 1.589
H -3.177 1.069 -2.483
H 3.850 0.908 0.031
H -0.865 -2.808 0.214
H -1.678 -1.151 1.626
C -0.029 -2.197 -0.095
C -2.532 0.516 -0.297
O 2.350 -1.178 -1.354
H -0.246 -0.704 2.577
H 0.647 -2.562 -0.847
H -2.351 -0.540 -0.422
S -3.767 1.275 -1.299
C 3.075 1.016 -0.728
H 3.548 1.048 -1.703
H 1.032 0.810 0.694
N 1.140 -0.076 0.230
C -0.758 -0.566 1.626
H 2.541 1.947 -0.545
C -1.924 1.252 0.639
SMILES: C=C(CO/C=C/S)NC(C)=O

16
C3H10OSSi
C -0.647 -0.669 -0.364
H 0.587 1.422 -1.655
H -0.329 -1.464 -1.045
H -2.521 -0.491 1.693
H 1.571 -0.036 -1.835
Si -1.603 -1.450 1.055
O 2.476 1.424 -0.792
H -1.323 -0.027 -0.937
C 1.288 0.755 -1.140
H -0.653 -1.967 2.059
H 1.292 -0.516 0.576
H 2.249 2.052 -0.098
S 0.197 1.403 1.306
H -0.767 2.006 0.596
C 0.581 0.131 0.056
H -2.400 -2.575 0.524
SMILES: OC[C@@H](S)C[SiH3]

12
C3H2BrClN4O
N 0.304 0.097 0.120
N -0.873 1.340 1.826
N 1.139 -1.107 -1.526
C -0.215 -1.124 -1.496
C 1.424 -0.336 -0.504
O -2.095 0.949 1.359
N -0.778 -0.423 -0.534
H 1.133 1.270 1.645
H -1.973 0.371 0.581
C 0.189 0.939 1.246
Br -1.229 -2.065 -2.722
Cl 2.977 0.089 0.005
SMILES: O/N=C\n1nc(Br)nc1Cl